# Reaction energies, computed (gas phase, 298.15 K, machine-learned potential, ±3 kJ/mol)

reaction,type,ΔH (kJ/mol)
C1=NC1Cc1ccccc1 + C ⇌ CC1C=N1 + Cc1ccccc1,exchange of groups with methane,11
C1=NC1Cc1ccccc1 + ClCl ⇌ Clc1cccc(CC2C=N2)c1 + Cl,chlorination of the aromatic ring,-124
C1=NC1Oc1ccccc1 + ClCl ⇌ Clc1ccc(OC2C=N2)cc1 + Cl,chlorination of the aromatic ring,-121
C1=NC1Oc1ccccc1 + ClCl ⇌ ClC1(Oc2ccccc2)C=N1 + Cl,chlorination of a saturated carbon,-119
C1=NC1c1ccccc1 + ClCl ⇌ ClC1(c2ccccc2)C=N1 + Cl,chlorination of a saturated carbon,-124
C1=NC1c1ccccc1 + ClCl ⇌ Clc1ccc(C2C=N2)cc1 + Cl,chlorination of the aromatic ring,-123
C1=NC1c1ccco1 + O[N+](=O)[O-] ⇌ O=[N+]([O-])c1coc(C2C=N2)c1 + O,nitration of the aromatic ring with nitric acid,-113
C1=NC1c1ccco1 + O[N+](=O)[O-] ⇌ O=[N+]([O-])c1ccc(C2C=N2)o1 + O,nitration of the aromatic ring with nitric acid,-108
C1=NC1c1cccs1 + ClCl ⇌ ClC1(c2cccs2)C=N1 + Cl,chlorination of a saturated carbon,-124
C1=NC1c1cccs1 + O[N+](=O)[O-] ⇌ O=[N+]([O-])c1ccsc1C1C=N1 + O,nitration of the aromatic ring with nitric acid,-120
C=C(C)C1C=N1 + [H][H] ⇌ C=C(C)C1CN1,hydrogenation of the C=N bond,-143
C=C(C)C1C=N1 + Cl ⇌ CC(CCl)C1C=N1,addition of hydrogen chloride to the C=C bond,-54